# Bond strengths, computed (isolated molecules, 298.15 K, ±0.02 eV)

## C=Cc1cc(O)n[nH]1

bond	radicals formed	bond dissociation enthalpy (eV)
O-H	C=Cc1cc([O])n[nH]1 + [H]	3.789
N-H	C=CC1=CC(O)=N[N]1 + [H]	4.090
C-H	C=[C]c1cc(O)n[nH]1 + [H]	4.546
C-H	[CH]=Cc1cc(O)n[nH]1 + [H]	4.812
C-O	C=Cc1c[c]n[nH]1 + [OH]	5.098
C-H	C=Cc1[c]c(O)n[nH]1 + [H]	5.280
C-C	[CH]=C + Oc1c[c][nH]n1	5.355

## COc1nc(C(C)C)c[nH]1

bond	radicals formed	bond dissociation enthalpy (eV)
C-O	[CH3] + CC(C)c1c[nH]c([O])n1	2.357
C-C	C[CH]c1c[nH]c(OC)n1 + [CH3]	3.334
C-H	COc1nc([C](C)C)c[nH]1 + [H]	3.714
N-H	COC1=NC(C(C)C)=C[N]1 + [H]	3.717
C-H	[CH2]Oc1nc(C(C)C)c[nH]1 + [H]	4.295
C-H	[CH2]C(C)c1c[nH]c(OC)n1 + [H]	4.445
C-C	COc1n[c]c[nH]1 + C[CH]C	4.687
C-O	C[O] + CC(C)c1c[nH][c]n1	4.753
C-H	COc1nc(C(C)C)[c][nH]1 + [H]	5.217

## C#CCOC(=O)C(O)SC

bond	radicals formed	bond dissociation enthalpy (eV)
C-S	C#CCOC(=O)[CH]O + C[S]	2.527
C-O	C#C[CH2] + CSC(O)C([O])=O	3.107
C-S	C#CCOC(=O)C(O)[S] + [CH3]	3.303
C-O	C#CCOC(=O)[CH]SC + [OH]	3.544
C-H	C#CCOC(=O)[C](O)SC + [H]	3.611
C-C	C#CCO[C]=O + CS[CH]O	3.744
C-H	C#C[CH]OC(=O)C(O)SC + [H]	3.831
C-H	C#CCOC(=O)C(O)S[CH2] + [H]	4.141
C-O	C#CC[O] + CSC(O)[C]=O	4.394
O-H	C#CCOC(=O)C([O])SC + [H]	4.577
C-C	[C]#C + [CH2]OC(=O)C(O)SC	5.272
C-H	[C]#CCOC(=O)C(O)SC + [H]	5.805